## Conformers (computed, gas phase, atoms numbered as in the SMILES, hydrogens last, from a machine-learned potential, ±0.4 kJ/mol)

### NC(=O)[C@H]1CCC[C@H](SCc2ccnnc2)N1

conformer: shape, energy above the lowest (kJ/mol)
1: H18-N1-C2-O3 -3°; N1-C2-C4-C5 -105°; C7-C8-S9-C10 146°; C8-S9-C10-C11 59°; S9-C10-C11-C12 -112°; C2 on C4 equatorial; S9 on C8 axial, 0.0
2: H18-N1-C2-O3 -179°; N1-C2-C4-C5 34°; C7-C8-S9-C10 154°; C8-S9-C10-C11 -68°; S9-C10-C11-C12 109°; C2 on C4 axial; S9 on C8 equatorial, 3.6
3: H18-N1-C2-O3 -171°; N1-C2-C4-C5 -101°; C7-C8-S9-C10 98°; C8-S9-C10-C11 -64°; S9-C10-C11-C12 114°; C2 on C4 equatorial; S9 on C8 axial, 4.1
4: H18-N1-C2-O3 5°; N1-C2-C4-C5 20°; C7-C8-S9-C10 -179°; C8-S9-C10-C11 -179°; S9-C10-C11-C12 -104°; C2 on C4 equatorial; S9 on C8 axial, 4.6
5: H18-N1-C2-O3 -168°; N1-C2-C4-C5 50°; C7-C8-S9-C10 -71°; C8-S9-C10-C11 -81°; S9-C10-C11-C12 -53°; C2 on C4 axial; S9 on C8 equatorial, 9.8

### NC(=O)[C@H]1CCC[C@H]1C(=O)[C@H]1CCCNCN1

1: H18-N1-C2-O3 7°; N1-C2-C4-C5 52°; C7-C8-C9-O10 52°; C8-C9-C11-C12 -149°, 0.0
2: H18-N1-C2-O3 8°; N1-C2-C4-C5 -92°; C7-C8-C9-O10 28°; C8-C9-C11-C12 -168°; hydrogen bond N1-H···O10 2.03 Å, 0.6
3: H18-N1-C2-O3 -11°; N1-C2-C4-C5 94°; C7-C8-C9-O10 153°; C8-C9-C11-C12 179°, 0.8
4: H18-N1-C2-O3 -10°; N1-C2-C4-C5 98°; C7-C8-C9-O10 173°; C8-C9-C11-C12 165°, 4.6

### NC(=O)[C@H]1CCC[C@@H]1C(=O)[C@H]1CCCNCN1

1: H18-N1-C2-O3 -7°; N1-C2-C4-C5 126°; C7-C8-C9-O10 -74°; C8-C9-C11-C12 72°; hydrogen bond N17-H···O10 2.12 Å, 0.0
2: H18-N1-C2-O3 -1°; N1-C2-C4-C5 48°; C7-C8-C9-O10 -62°; C8-C9-C11-C12 178°, 3.0
3: H18-N1-C2-O3 177°; N1-C2-C4-C5 160°; C7-C8-C9-O10 -78°; C8-C9-C11-C12 -174°, 3.6
4: H18-N1-C2-O3 -169°; N1-C2-C4-C5 155°; C7-C8-C9-O10 -104°; C8-C9-C11-C12 -127°; hydrogen bond N1-H···O10 2.24 Å, 8.9
5: H18-N1-C2-O3 -167°; N1-C2-C4-C5 155°; C7-C8-C9-O10 -122°; C8-C9-C11-C12 33°; hydrogen bond N1-H···O10 2.20 Å, 10.5

### NC(=O)[C@H]1CCC[C@@H]1C(=O)[C@@H]1CCCNCN1

1: H18-N1-C2-O3 169°; N1-C2-C4-C5 170°; C7-C8-C9-O10 -112°; C8-C9-C11-C12 176°; hydrogen bond N1-H···O10 2.24 Å, 0.0
2: H18-N1-C2-O3 -168°; N1-C2-C4-C5 158°; C7-C8-C9-O10 -114°; C8-C9-C11-C12 -147°; hydrogen bond N1-H···O10 2.24 Å, 0.6
3: H18-N1-C2-O3 -174°; N1-C2-C4-C5 179°; C7-C8-C9-O10 -44°; C8-C9-C11-C12 -164°; hydrogen bond N1-H···N17 2.04 Å, 1.3
4: H18-N1-C2-O3 -2°; N1-C2-C4-C5 165°; C7-C8-C9-O10 -130°; C8-C9-C11-C12 -94°; hydrogen bond N1-H···O10 2.15 Å, 2.0
5: H18-N1-C2-O3 178°; N1-C2-C4-C5 79°; C7-C8-C9-O10 -26°; C8-C9-C11-C12 -84°; hydrogen bond N17-H···O10 2.17 Å, 4.1